**Calculated conformers (isolated molecules, atoms numbered as in the SMILES, hydrogens last, ±0.1 kcal/mol)**

Br[C@]12CC[C@@H]1CCCN2

conformer: shape | ΔE (kcal/mol)
- 1: Br1 on C2 axial; C3 on C2 equatorial; C4 on C5 equatorial | 0.00
- 2: differs in other angles | 3.68
- 3: Br1 on C2 axial; C3 on C2 equatorial; C4 on C5 equatorial | 6.79

O=CCSSCc1ccc(Cl)cc1

- 1: O1-C2-C3-S4 -127°; C2-C3-S4-S5 52°; C3-S4-S5-C6 87°; S4-S5-C6-C7 -58°; S5-C6-C7-C8 -69° | 0.00
- 2: O1-C2-C3-S4 -108°; C2-C3-S4-S5 81°; C3-S4-S5-C6 -83°; S4-S5-C6-C7 -44°; S5-C6-C7-C8 -61° | 1.14
- 3: O1-C2-C3-S4 -126°; C2-C3-S4-S5 -75°; C3-S4-S5-C6 -90°; S4-S5-C6-C7 61°; S5-C6-C7-C8 -102° | 1.15
- 4: O1-C2-C3-S4 -108°; C2-C3-S4-S5 70°; C3-S4-S5-C6 -92°; S4-S5-C6-C7 165°; S5-C6-C7-C8 -84° | 1.29
- 5: O1-C2-C3-S4 125°; C2-C3-S4-S5 -58°; C3-S4-S5-C6 -81°; S4-S5-C6-C7 -59°; S5-C6-C7-C8 103° | 2.03

COc1nc(C)no1

- 1: C1-O2-C3-N4 0° | 0.00
- 2: C1-O2-C3-N4 179° | 3.50

C=CC/C=C/C=C\CC

- 1: C1-C2-C3-C4 -117°; C2-C3-C4-C5 -118°; C4-C5-C6-C7 179°; C6-C7-C8-C9 112° | 0.00
- 2: C1-C2-C3-C4 116°; C2-C3-C4-C5 116°; C4-C5-C6-C7 179°; C6-C7-C8-C9 111° | 0.01
- 3: C1-C2-C3-C4 -9°; C2-C3-C4-C5 117°; C4-C5-C6-C7 -180°; C6-C7-C8-C9 -112° | 0.13
- 4: C1-C2-C3-C4 -10°; C2-C3-C4-C5 116°; C4-C5-C6-C7 179°; C6-C7-C8-C9 111° | 0.14
- 5: C1-C2-C3-C4 -117°; C2-C3-C4-C5 11°; C4-C5-C6-C7 180°; C6-C7-C8-C9 -113° | 0.15

C=CC/C=C\C=C/CC

- 1: C1-C2-C3-C4 -117°; C2-C3-C4-C5 -111°; C4-C5-C6-C7 -180°; C6-C7-C8-C9 -112° | 0.00
- 2: C1-C2-C3-C4 115°; C2-C3-C4-C5 113°; C4-C5-C6-C7 180°; C6-C7-C8-C9 -111° | 0.01
- 3: C1-C2-C3-C4 -117°; C2-C3-C4-C5 -107°; C4-C5-C6-C7 180°; C6-C7-C8-C9 -105° | 0.04
- 4: C1-C2-C3-C4 -10°; C2-C3-C4-C5 109°; C4-C5-C6-C7 177°; C6-C7-C8-C9 -111° | 0.06
- 5: C1-C2-C3-C4 123°; C2-C3-C4-C5 -111°; C4-C5-C6-C7 -178°; C6-C7-C8-C9 -111° | 0.48

C=CC/C=C\C=C\CC

- 1: C1-C2-C3-C4 115°; C2-C3-C4-C5 113°; C4-C5-C6-C7 179°; C6-C7-C8-C9 117° | 0.00
- 2: C1-C2-C3-C4 -10°; C2-C3-C4-C5 109°; C4-C5-C6-C7 179°; C6-C7-C8-C9 -119° | 0.01
- 3: C1-C2-C3-C4 -114°; C2-C3-C4-C5 -113°; C4-C5-C6-C7 -179°; C6-C7-C8-C9 1° | 0.08
- 4: C1-C2-C3-C4 11°; C2-C3-C4-C5 -109°; C4-C5-C6-C7 -178°; C6-C7-C8-C9 1° | 0.09
- 5: C1-C2-C3-C4 -122°; C2-C3-C4-C5 101°; C4-C5-C6-C7 179°; C6-C7-C8-C9 116° | 0.51